Conformers of C#C/C(CN(C)C)=N\O, computed (gas phase, atoms numbered as in the SMILES, hydrogens last, ±0.1 kcal/mol)

| conformer | shape | relative energy (kcal/mol) |
| --- | --- | --- |
| 1 | C2-C3-C4-N5 63°; C3-C4-N5-C6 -167°; C3-N8-O9-H19 -180° | 0.00 |
| 2 | C2-C3-C4-N5 81°; C3-C4-N5-C6 62°; C3-N8-O9-H19 179° | 0.81 |
| 3 | C2-C3-C4-N5 -88°; C3-C4-N5-C6 -172°; C3-N8-O9-H19 -180° | 1.94 |

19
C#C/C(CN(C)C)=N\O conformer 1, 0.00 kcal/mol
C -2.99 1.16 -0.09
C -2.15 0.30 0.05
C -1.15 -0.71 0.16
C 0.09 -0.60 -0.68
N 0.86 0.59 -0.36
C 1.87 0.83 -1.37
C 1.47 0.48 0.96
N -1.23 -1.72 0.94
O -2.43 -1.73 1.66
H -3.73 1.92 -0.20
H 0.67 -1.52 -0.55
H -0.21 -0.53 -1.73
H 2.42 1.74 -1.12
H 1.39 0.97 -2.34
H 2.59 -0.00 -1.45
H 0.70 0.31 1.71
H 1.99 1.40 1.19
H 2.18 -0.36 1.01
H -2.34 -2.53 2.19

19
C#C/C(CN(C)C)=N\O conformer 2, 0.81 kcal/mol
C -0.17 1.43 -2.61
C -0.06 0.47 -1.89
C 0.13 -0.64 -1.02
C 1.14 -0.56 0.12
N 0.68 0.12 1.32
C -0.46 -0.54 1.93
C 0.44 1.54 1.13
N -0.51 -1.75 -1.13
O -1.43 -1.71 -2.18
H -0.27 2.27 -3.25
H 2.03 -0.06 -0.25
H 1.40 -1.59 0.38
H -0.65 -0.08 2.90
H -0.23 -1.59 2.09
H -1.37 -0.47 1.33
H -0.45 1.75 0.52
H 1.30 2.00 0.66
H 0.29 2.00 2.11
H -1.81 -2.60 -2.15

19
C#C/C(CN(C)C)=N\O conformer 3, 1.94 kcal/mol
C 1.29 -1.66 2.32
C 1.23 -0.72 1.58
C 1.10 0.42 0.72
C -0.25 0.85 0.22
N -0.66 0.19 -1.01
C -1.87 0.81 -1.51
C -0.89 -1.23 -0.81
N 2.09 1.14 0.35
O 3.30 0.67 0.85
H 1.35 -2.50 2.98
H -0.19 1.92 0.01
H -0.99 0.70 1.03
H -1.69 1.87 -1.69
H -2.16 0.34 -2.45
H -2.72 0.72 -0.81
H 0.03 -1.73 -0.50
H -1.66 -1.43 -0.04
H -1.22 -1.68 -1.74
H 3.93 1.30 0.50